Conformers, calculated (gas phase, atoms numbered as in the SMILES, hydrogens last, from a machine-learned potential, ±0.4 kJ/mol):

CO[C@H]1CS[C@](CS[C@]2(C(C)C)CC[C@@H](CCO)C2)(S(C)(=O)=O)N1

{"conformer": "1", "shape": "C1-O2-C3-C4 178°; S5-C6-C7-S8 34°; C6-C7-S8-C9 -137°; C7-S8-C9-C10 -100°; S8-C9-C10-C11 -61°; hydrogen bond O18-H···O22 2.10 Å", "energy_above_the_lowest_kj_per_mol": 0.00}
{"conformer": "2", "shape": "C1-O2-C3-C4 77°; S5-C6-C7-S8 -38°; C6-C7-S8-C9 -135°; C7-S8-C9-C10 -60°; S8-C9-C10-C11 173°", "energy_above_the_lowest_kj_per_mol": 5.33}
{"conformer": "3", "shape": "C1-O2-C3-C4 164°; S5-C6-C7-S8 94°; C6-C7-S8-C9 -83°; C7-S8-C9-C10 85°; S8-C9-C10-C11 60°", "energy_above_the_lowest_kj_per_mol": 14.12}
{"conformer": "4", "shape": "C1-O2-C3-C4 165°; S5-C6-C7-S8 63°; C6-C7-S8-C9 154°; C7-S8-C9-C10 -58°; S8-C9-C10-C11 -172°", "energy_above_the_lowest_kj_per_mol": 15.89}

CO[C@H]1CS[C@](CS[C@@]2(C(C)C)CC[C@@H](CCO)C2)(S(C)(=O)=O)N1

{"conformer": "1", "shape": "C1-O2-C3-C4 165°; S5-C6-C7-S8 68°; C6-C7-S8-C9 128°; C7-S8-C9-C10 72°; S8-C9-C10-C11 59°", "energy_above_the_lowest_kj_per_mol": 0.00}
{"conformer": "2", "shape": "C1-O2-C3-C4 166°; S5-C6-C7-S8 63°; C6-C7-S8-C9 144°; C7-S8-C9-C10 -84°; S8-C9-C10-C11 69°", "energy_above_the_lowest_kj_per_mol": 5.85}
{"conformer": "3", "shape": "C1-O2-C3-C4 78°; S5-C6-C7-S8 -51°; C6-C7-S8-C9 -142°; C7-S8-C9-C10 -76°; S8-C9-C10-C11 70°; hydrogen bond O18-H···O22 1.97 Å", "energy_above_the_lowest_kj_per_mol": 8.41}
{"conformer": "4", "shape": "C1-O2-C3-C4 167°; S5-C6-C7-S8 64°; C6-C7-S8-C9 -126°; C7-S8-C9-C10 -78°; S8-C9-C10-C11 -173°", "energy_above_the_lowest_kj_per_mol": 14.52}
{"conformer": "5", "shape": "C1-O2-C3-C4 73°; S5-C6-C7-S8 60°; C6-C7-S8-C9 118°; C7-S8-C9-C10 167°; S8-C9-C10-C11 -174°", "energy_above_the_lowest_kj_per_mol": 20.54}

CO[C@H]1CS[C@@](CS[C@]2(C(C)C)CC[C@H](CCO)C2)(S(C)(=O)=O)N1

{"conformer": "1", "shape": "C1-O2-C3-C4 172°; S5-C6-C7-S8 -172°; C6-C7-S8-C9 -158°; C7-S8-C9-C10 -66°; S8-C9-C10-C11 -59°", "energy_above_the_lowest_kj_per_mol": 0.00}
{"conformer": "2", "shape": "C1-O2-C3-C4 78°; S5-C6-C7-S8 -76°; C6-C7-S8-C9 -122°; C7-S8-C9-C10 -159°; S8-C9-C10-C11 -63°", "energy_above_the_lowest_kj_per_mol": 4.19}
{"conformer": "3", "shape": "C1-O2-C3-C4 176°; S5-C6-C7-S8 -75°; C6-C7-S8-C9 160°; C7-S8-C9-C10 86°; S8-C9-C10-C11 69°", "energy_above_the_lowest_kj_per_mol": 15.64}
{"conformer": "4", "shape": "C1-O2-C3-C4 -58°; S5-C6-C7-S8 -74°; C6-C7-S8-C9 155°; C7-S8-C9-C10 85°; S8-C9-C10-C11 69°", "energy_above_the_lowest_kj_per_mol": 16.43}
{"conformer": "5", "shape": "C1-O2-C3-C4 78°; S5-C6-C7-S8 51°; C6-C7-S8-C9 -135°; C7-S8-C9-C10 72°; S8-C9-C10-C11 67°", "energy_above_the_lowest_kj_per_mol": 17.87}